Tautomeric equilibria, computed (gas phase, 298.15 K, from a machine-learned potential, ±2 kJ/mol):

tautomer A: tautomer B, ΔH (A to B) (kJ/mol), ΔG (A to B) (kJ/mol)
CC(=O)OC(CO)CCC=O: C=C(O)OC(CO)CCC=O, 111.8, 113.5
CC(=O)OC(CO)CCC=O: CC(=O)OC(CO)CC=CO, 38.6, 35.6
CC(=O)OC(CO)CCC=O: C=C(O)OC(CO)CC=CO, 146.1, 145.7